Calculated bond dissociation enthalpy by substituent (isolated molecules, 298.15 K, from a machine-learned potential, ±0.02 eV)

| substituent | molecule | product | bond dissociation enthalpy (eV) |
| --- | --- | --- | --- |
| carboxy | O=CC1C=C1C(=O)O | O=CC1[C]=C1C(=O)O + [H] | 4.812 |
| isopropyl | CC(C)C1=CC1C=O | CC(C)C1=[C]C1C=O + [H] | 4.719 |
| vinyl | C=CC1=CC1C=O | C=CC1=[C]C1C=O + [H] | 4.759 |
| allyl | C=CCC1=CC1C=O | C=CCC1=[C]C1C=O + [H] | 4.735 |
| H | O=CC1C=C1 | O=CC1[C]=C1 + [H] | 4.773 |
| methylsulfonyl | CS(=O)(=O)C1=CC1C=O | CS(=O)(=O)C1=[C]C1C=O + [H] | 4.860 |
| 2-thienyl | O=CC1C=C1c1cccs1 | O=CC1[C]=C1c1cccs1 + [H] | 4.812 |
| methyl | CC1=CC1C=O | CC1=[C]C1C=O + [H] | 4.724 |